**Conformers (calculated, isolated molecules, atoms numbered as in the SMILES, hydrogens last, machine-learned potential, ±0.1 kcal/mol)**

ON[C@@H]1CC[C@@H]2CO[C@@H](CNc3nnon3)[C@H]2C1:

conformer	shape	ΔE (kcal/mol)
1	H19-O1-N2-C3 128°; O1-N2-C3-C4 -72°; O8-C9-C10-N11 -53°; C9-C10-N11-C12 -179°; C10-N11-C12-N13 25°; N2 on C3 axial; C7 on C6 equatorial; C9 on C17 equatorial	0.00
2	H19-O1-N2-C3 -128°; O1-N2-C3-C4 -165°; O8-C9-C10-N11 55°; C9-C10-N11-C12 163°; C10-N11-C12-N13 -31°; N2 on C3 axial; C7 on C6 equatorial; C9 on C17 equatorial	0.34
3	H19-O1-N2-C3 124°; O1-N2-C3-C4 176°; O8-C9-C10-N11 -53°; C9-C10-N11-C12 -180°; C10-N11-C12-N13 24°; N2 on C3 axial; C7 on C6 equatorial; C9 on C17 equatorial	0.96
4	H19-O1-N2-C3 -130°; O1-N2-C3-C4 71°; O8-C9-C10-N11 -52°; C9-C10-N11-C12 -179°; C10-N11-C12-N13 -167°; N2 on C3 axial; C7 on C6 equatorial; C9 on C17 equatorial	1.60
5	H19-O1-N2-C3 -130°; O1-N2-C3-C4 71°; O8-C9-C10-N11 -54°; C9-C10-N11-C12 -82°; C10-N11-C12-N13 164°; N2 on C3 axial; C7 on C6 equatorial; C9 on C17 equatorial	2.24

ON[C@@H]1CC[C@@H]2CO[C@H](CNc3nnon3)[C@H]2C1:

conformer	shape	ΔE (kcal/mol)
1	H19-O1-N2-C3 125°; O1-N2-C3-C4 177°; O8-C9-C10-N11 56°; C9-C10-N11-C12 176°; C10-N11-C12-N13 -29°; N2 on C3 axial; C7 on C6 equatorial; C9 on C17 equatorial	0.00
2	H19-O1-N2-C3 123°; O1-N2-C3-C4 163°; O8-C9-C10-N11 -172°; C9-C10-N11-C12 -69°; C10-N11-C12-N13 166°; N2 on C3 axial; C7 on C6 equatorial; C9 on C17 equatorial	0.14
3	H19-O1-N2-C3 128°; O1-N2-C3-C4 -72°; O8-C9-C10-N11 171°; C9-C10-N11-C12 167°; C10-N11-C12-N13 167°; N2 on C3 axial; C7 on C6 equatorial; C9 on C17 equatorial	0.46
4	H19-O1-N2-C3 132°; O1-N2-C3-C4 55°; O8-C9-C10-N11 55°; C9-C10-N11-C12 176°; C10-N11-C12-N13 167°; N2 on C3 axial; C7 on C6 equatorial; C9 on C17 equatorial	0.56
5	H19-O1-N2-C3 128°; O1-N2-C3-C4 -71°; O8-C9-C10-N11 172°; C9-C10-N11-C12 -172°; C10-N11-C12-N13 -168°; N2 on C3 axial; C7 on C6 equatorial; C9 on C17 equatorial	1.33

ON[C@@H]1CC[C@@H]2CSCC[C@H]21:

conformer	shape	ΔE (kcal/mol)
1	H12-O1-N2-C3 -127°; O1-N2-C3-C4 71°; C5 on C6 equatorial; C3 on C11 equatorial	0.00
2	H12-O1-N2-C3 125°; O1-N2-C3-C4 -73°; C5 on C6 equatorial; C3 on C11 equatorial	0.15
3	H12-O1-N2-C3 126°; O1-N2-C3-C4 178°; C5 on C6 equatorial; C3 on C11 equatorial	0.61
4	H12-O1-N2-C3 51°; O1-N2-C3-C4 -170°; C5 on C6 equatorial; C3 on C11 equatorial	3.15
5	H12-O1-N2-C3 125°; O1-N2-C3-C4 -74°	5.70